Exchange of diazo nitrogen for water with O by substituent, computed (isolated molecules, 298.15 K, from a machine-learned potential, ±2 kJ/mol):

substituent,molecule,product,reaction enthalpy (kJ/mol)
methoxymethyl,COCCC(=O)C=[N+]=[N-],COCCC(=O)CO + N#N,-222
methoxy,COCC(=O)C=[N+]=[N-],COCC(=O)CO + N#N,-216
amino,[N-]=[N+]=CC(=O)CN,NCC(=O)CO + N#N,-214
isopropenyl,C=C(C)CC(=O)C=[N+]=[N-],C=C(C)CC(=O)CO + N#N,-212
tert-butyl,CC(C)(C)CC(=O)C=[N+]=[N-],CC(C)(C)CC(=O)CO + N#N,-211
benzyl,[N-]=[N+]=CC(=O)CCc1ccccc1,O=C(CO)CCc1ccccc1 + N#N,-211
methylthio,CSCC(=O)C=[N+]=[N-],CSCC(=O)CO + N#N,-210
methylsulfonyl,CS(=O)(=O)CC(=O)C=[N+]=[N-],CS(=O)(=O)CC(=O)CO + N#N,-209
2-furyl,[N-]=[N+]=CC(=O)Cc1ccco1,O=C(CO)Cc1ccco1 + N#N,-208
2-thienyl,[N-]=[N+]=CC(=O)Cc1cccs1,O=C(CO)Cc1cccs1 + N#N,-206
nitro,[N-]=[N+]=CC(=O)C[N+](=O)[O-],O=C(CO)C[N+](=O)[O-] + N#N,-203
cyano,N#CCC(=O)C=[N+]=[N-],N#CCC(=O)CO + N#N,-202